Computed deprotonation enthalpies of CC(CCCO)OC(=O)COC(F)(F)F (gas phase, 298.15 K, ±0.03 eV)

ion formed,atom,deprotonation enthalpy (eV)
CC(CCCO)OC(=O)[CH-]OC(F)(F)F,C,15.284
CC(CCC[O-])OC(=O)COC(F)(F)F,O,15.678